Bonds broken and formed, computed (isolated molecules, 298.15 K, bond dissociation enthalpies in kJ/mol, machine-learned potential, ±2 kJ/mol)

CCc1cccs1 + CCl -> CC + ClCc1cccs1: ΔH 0.9 kJ/mol
  broken: C-C in CCc1cccs1 313.5, C-Cl in CCl 349.7
  formed: C-C in CC 376.5, C-Cl in ClCc1cccs1 285.8

CC(=O)NC(N)C(=O)NCC(N)=O + O -> CC(=O)NC(N)O + NC(=O)CNC=O: ΔH 47.8 kJ/mol
  broken: C-C in CC(=O)NC(N)C(=O)NCC(N)=O 364.0, O-H in O 496.4
  formed: C-O in CC(=O)NC(N)O 414.4, C-H in NC(=O)CNC=O 398.2